# Isomers, calculated (isolated molecules, 298.15 K)

## C9H15NO3S (±0.2 kcal/mol)

| isomer | ΔH relative to the lowest isomer listed (kcal/mol) |
| --- | --- |
| CC(=O)N[C@@H]1C=CCC[C@@H]1S(C)(=O)=O | 0.2 |
| CC(=O)N[C@@H]1C=CCC[C@H]1S(C)(=O)=O | 0.0 |

## C4H11N3O (±0.4 kcal/mol)

| isomer | ΔH relative to the lowest isomer listed (kcal/mol) |
| --- | --- |
| CN(C)/C(CN)=N/O | 59.5 |
| NCC[C@@H](N)C(N)=O | 0.0 |

## C5H9ClO (±0.17 kcal/mol)

| isomer | ΔH relative to the lowest isomer listed (kcal/mol) |
| --- | --- |
| CC[C@@H](Cl)[C@H]1CO1 | 1.1 |
| CC[C@@H](Cl)[C@@H]1CO1 | 0.0 |

## C3H6F3O6P (±0.6 kcal/mol)

| isomer | ΔH relative to the lowest isomer listed (kcal/mol) |
| --- | --- |
| O=P(O)(O)O[C@@H](CO)OC(F)(F)F | 4.3 |
| O=P(O)(O)OC[C@@H](O)OC(F)(F)F | 0.0 |